## Enthalpies of homolysis (calculated, gas phase, 298.15 K, ±1.9 kJ/mol)

### C=CC(CC)OC#N

{"bond": "C-C", "radicals_formed": "vinyl radical ([CH]=C) + CC[CH]OC#N", "enthalpy_of_homolysis_kj_per_mol": 426}
{"bond": "C-C", "radicals_formed": "C=C[CH]OC#N + ethyl radical ([CH2]C)", "enthalpy_of_homolysis_kj_per_mol": 325}
{"bond": "C-C", "radicals_formed": "[CH2]C(C=C)OC#N + methyl radical ([CH3])", "enthalpy_of_homolysis_kj_per_mol": 382}
{"bond": "C-O", "radicals_formed": "C=C[CH]CC + N#C[O]", "enthalpy_of_homolysis_kj_per_mol": 229}
{"bond": "C-O", "radicals_formed": "C=CC([O])CC + [C]#N", "enthalpy_of_homolysis_kj_per_mol": 465}
{"bond": "C-H", "radicals_formed": "[CH]=CC(CC)OC#N + hydrogen atom ([H])", "enthalpy_of_homolysis_kj_per_mol": 466}
{"bond": "C-H", "radicals_formed": "C=[C]C(CC)OC#N + hydrogen atom ([H])", "enthalpy_of_homolysis_kj_per_mol": 458}
{"bond": "C-H", "radicals_formed": "C=C[C](CC)OC#N + hydrogen atom ([H])", "enthalpy_of_homolysis_kj_per_mol": 357}
{"bond": "C-H", "radicals_formed": "C=CC([CH]C)OC#N + hydrogen atom ([H])", "enthalpy_of_homolysis_kj_per_mol": 414}
{"bond": "C-H", "radicals_formed": "[CH2]CC(C=C)OC#N + hydrogen atom ([H])", "enthalpy_of_homolysis_kj_per_mol": 425}

### C#CCCC(C)Br

{"bond": "C-C", "radicals_formed": "[C]#C + [CH2]CC(C)Br", "enthalpy_of_homolysis_kj_per_mol": 527}
{"bond": "C-C", "radicals_formed": "C#C[CH2] + [CH2]C(C)Br", "enthalpy_of_homolysis_kj_per_mol": 323}
{"bond": "C-C", "radicals_formed": "C#CC[CH2] + C[CH]Br", "enthalpy_of_homolysis_kj_per_mol": 379}
{"bond": "C-C", "radicals_formed": "C#CCC[CH]Br + methyl radical ([CH3])", "enthalpy_of_homolysis_kj_per_mol": 378}
{"bond": "C-Br", "radicals_formed": "C#CCC[CH]C + bromine atom ([Br])", "enthalpy_of_homolysis_kj_per_mol": 301}
{"bond": "C-H", "radicals_formed": "[C]#CCCC(C)Br + hydrogen atom ([H])", "enthalpy_of_homolysis_kj_per_mol": 557}
{"bond": "C-H", "radicals_formed": "C#C[CH]CC(C)Br + hydrogen atom ([H])", "enthalpy_of_homolysis_kj_per_mol": 377}
{"bond": "C-H", "radicals_formed": "C#CC[CH]C(C)Br + hydrogen atom ([H])", "enthalpy_of_homolysis_kj_per_mol": 408}
{"bond": "C-H", "radicals_formed": "C#CCC[C](C)Br + hydrogen atom ([H])", "enthalpy_of_homolysis_kj_per_mol": 409}
{"bond": "C-H", "radicals_formed": "C#CCCC([CH2])Br + hydrogen atom ([H])", "enthalpy_of_homolysis_kj_per_mol": 418}

### NC(=O)c1csc(O)n1

{"bond": "C-N", "radicals_formed": "amino radical ([NH2]) + O=[C]c1csc(O)n1", "enthalpy_of_homolysis_kj_per_mol": 432}
{"bond": "C-C", "radicals_formed": "N[C]=O + Oc1n[c]cs1", "enthalpy_of_homolysis_kj_per_mol": 444}
{"bond": "C-O", "radicals_formed": "NC(=O)c1cs[c]n1 + hydroxyl radical ([OH])", "enthalpy_of_homolysis_kj_per_mol": 475}
{"bond": "N-H", "radicals_formed": "[NH]C(=O)c1csc(O)n1 + hydrogen atom ([H])", "enthalpy_of_homolysis_kj_per_mol": 483}
{"bond": "C-H", "radicals_formed": "NC(=O)c1[c]sc(O)n1 + hydrogen atom ([H])", "enthalpy_of_homolysis_kj_per_mol": 506}
{"bond": "O-H", "radicals_formed": "NC(=O)c1csc([O])n1 + hydrogen atom ([H])", "enthalpy_of_homolysis_kj_per_mol": 335}